## Computed geometry (isolated molecules, Å, at the energy minimum)

24
C10H10ClNO2
C 1.929 -0.748 -3.982
H -2.727 1.117 3.361
H -2.313 2.837 3.547
H -1.154 1.569 4.007
C -0.254 0.704 0.038
C 0.323 -0.421 -0.542
C -0.765 0.651 1.331
H -0.315 1.641 -0.501
H 3.013 -0.755 -4.023
C -1.367 1.899 1.897
Cl 1.378 0.861 -4.513
O -1.400 2.920 1.239
H -0.071 -2.590 2.019
H 1.541 -1.479 -4.684
C 0.392 -1.618 0.176
C -1.927 1.855 3.295
N 0.806 -0.282 -1.855
C -0.699 -0.541 2.051
C -0.123 -1.662 1.467
H 0.841 -2.488 -0.273
C 1.511 -1.179 -2.583
O 1.845 -2.292 -2.222
H -1.092 -0.601 3.055
H 0.628 0.602 -2.303
SMILES: CC(=O)c1cccc(NC(=O)CCl)c1